## Geometry and vibrations, calculated (gas phase, Å, at the energy minimum)

### CN([C@H]1CC[C@@H](/C=N\c2nnc[nH]2)CC1)[C@@H]1CCCC[C@H]1CN, C17H30N6

Vibrational wavenumbers, cm⁻¹: 7, 19, 29, 48, 54, 79, 91, 111, 136, 146, 181, 194, 206, 211, 236, 260, 281, 289, 308, 327, 340, 362, 383, 391, 398, 417, 445, 466, 484, 492, 507, 533, 549, 571, 588, 626, 641, 681, 714, 749, 780, 787, 833, 837, 840, 858, 867, 873, 897, 906, 910, 939, 962, 968, 970, 975, 980, 994, 1026, 1036, 1051, 1054, 1060, 1068, 1076, 1090, 1095, 1104, 1117, 1120, 1124, 1128, 1131, 1147, 1148, 1165, 1192, 1207, 1221, 1229, 1236, 1245, 1265, 1286, 1288, 1291, 1312, 1315, 1323, 1332, 1340, 1358, 1361, 1364, 1372, 1373, 1376, 1382, 1388, 1390, 1392, 1394, 1401, 1412, 1424, 1427, 1440, 1460, 1486, 1488, 1489, 1494, 1496, 1497, 1503, 1507, 1511, 1517, 1518, 1524, 1548, 1661, 1689, 2921, 2973, 2996, 3004, 3015, 3016, 3021, 3022, 3024, 3027, 3047, 3056, 3059, 3063, 3067, 3073, 3075, 3076, 3082, 3084, 3090, 3095, 3099, 3106, 3126, 3139, 3278, 3488, 3575, 3671
Zero-point energy: 298.1 kcal/mol
Entropy at 298.15 K (vibrations below 60 cm^-1 counted as 60): 640.8 J/(mol K)
Rotational constants (GHz): 0.548, 0.105, 0.104

53
C17H30N6
H -0.748 -4.783 -3.183
C 0.611 2.353 0.782
H -0.056 2.242 -0.078
H -0.804 0.133 2.991
C -1.574 2.352 1.984
H 0.306 2.524 2.927
H 0.671 -3.926 -3.761
N -0.454 1.167 -3.279
C 1.365 -0.003 0.279
C -0.148 -1.355 -2.941
H 1.760 -2.721 -0.370
H -3.698 3.760 4.917
H 2.458 1.818 -0.200
H -0.367 -1.523 -0.865
H -0.014 -1.374 1.252
C -0.124 1.989 2.080
N -0.962 2.195 4.869
H 2.332 -0.390 -2.909
H -0.785 -0.020 0.444
C 0.483 -1.431 -1.543
C 1.328 -2.698 -1.374
N -1.104 2.493 6.210
H 3.248 -0.677 -1.422
H 2.796 0.962 -1.902
C -0.126 -3.903 -3.012
C -2.220 3.163 6.342
H -2.612 3.544 7.267
N -2.826 3.315 5.139
H -1.798 -2.656 -2.499
H 2.152 -0.684 0.644
H -0.303 -4.007 -0.874
C 0.074 -0.305 1.058
H 0.928 0.306 2.946
C 2.455 -0.070 -1.877
N 1.182 -0.184 -1.172
H 0.234 1.286 -2.547
H 0.637 -1.295 -3.704
H 1.107 -4.843 -1.503
C 0.020 0.474 2.366
C 1.813 1.438 0.587
H 0.917 3.399 0.807
N -2.396 2.665 2.916
H -2.010 2.343 0.986
H 2.163 -2.684 -2.080
H 0.039 1.196 -4.162
H -1.718 -0.089 -2.215
H 2.415 1.437 1.498
C 0.494 -3.949 -1.622
H -1.374 -2.599 -4.199
C -2.002 2.702 4.243
C -0.951 -2.635 -3.193
H -1.736 -0.317 -3.948
C -1.073 -0.141 -3.098

### CN([C@H]1CC[C@H](/C=N/c2nnc[nH]2)CC1)[C@@H]1CCCC[C@@H]1CN, C17H30N6

Vibrational wavenumbers, cm⁻¹: 12, 15, 22, 34, 50, 64, 87, 98, 114, 131, 159, 197, 206, 215, 236, 249, 262, 292, 298, 311, 336, 347, 364, 365, 392, 411, 424, 428, 477, 484, 495, 504, 542, 564, 582, 612, 664, 679, 734, 763, 773, 800, 810, 817, 833, 835, 858, 886, 901, 908, 920, 928, 940, 961, 967, 979, 996, 1017, 1024, 1038, 1040, 1059, 1064, 1065, 1075, 1082, 1097, 1101, 1106, 1108, 1115, 1116, 1149, 1160, 1170, 1181, 1195, 1209, 1228, 1234, 1243, 1268, 1272, 1280, 1291, 1295, 1315, 1321, 1324, 1333, 1339, 1353, 1356, 1368, 1374, 1376, 1377, 1383, 1386, 1392, 1393, 1395, 1408, 1411, 1416, 1429, 1454, 1463, 1487, 1490, 1491, 1492, 1495, 1498, 1504, 1507, 1514, 1519, 1523, 1527, 1556, 1662, 1695, 2898, 2960, 3008, 3013, 3015, 3017, 3022, 3028, 3030, 3032, 3038, 3045, 3048, 3063, 3064, 3065, 3074, 3074, 3077, 3081, 3082, 3088, 3093, 3097, 3111, 3132, 3279, 3497, 3584, 3674
Zero-point energy: 297.7 kcal/mol
Entropy at 298.15 K (vibrations below 60 cm^-1 counted as 60): 652.6 J/(mol K)
Rotational constants (GHz): 0.648, 0.080, 0.078

53
C17H30N6
H 1.604 3.236 -4.882
N -1.504 -6.267 4.079
H 1.971 -0.682 -0.127
C -1.519 -5.459 2.985
C 0.617 -2.074 0.814
C -1.041 3.242 -1.717
C 0.283 2.121 -3.591
H -1.082 -6.050 4.963
C -0.407 -2.111 1.954
C 1.075 1.891 -1.219
H 1.799 3.227 1.105
H 3.026 2.225 -3.158
H -1.619 -3.787 1.156
H 1.608 0.986 -1.562
C -0.849 0.352 1.585
H 2.932 2.927 -0.825
H -2.044 -1.275 0.836
H -2.241 3.397 -3.374
H -0.529 4.185 -1.910
H 3.150 3.971 -3.047
C 2.467 3.132 -2.907
H -2.867 2.464 -2.205
H 0.784 4.219 -3.688
H 1.388 -2.827 0.987
H -0.381 0.069 -0.456
C 1.644 2.153 1.171
H 2.622 1.661 1.081
H 0.758 1.172 -3.859
N -0.905 -4.211 3.045
H 0.105 -1.933 2.902
C 1.242 -0.689 0.686
C 2.043 3.055 -1.441
C 0.163 0.371 0.444
C -0.162 2.054 -2.128
N -2.345 3.315 -2.371
N -2.559 -7.283 2.452
H -0.788 1.162 -2.019
H -0.588 2.220 -4.243
H 1.575 3.994 -1.137
H -2.336 -8.237 4.332
C -2.166 -7.389 3.694
H -0.360 0.629 2.523
C -1.474 -1.032 1.739
H 1.257 1.944 2.167
N -2.144 -6.047 1.996
C 1.272 3.253 -3.843
H 0.116 -2.338 -0.123
N 0.665 1.726 0.185
H -2.179 -1.040 2.571
H 1.784 -0.457 1.606
H -1.619 1.099 1.391
C -1.039 -3.457 2.022
H -1.200 3.190 -0.642

### C=Cc1c[nH]c(S)n1, C5H6N2S

Vibrational wavenumbers, cm⁻¹: 97, 115, 153, 170, 304, 307, 460, 474, 494, 597, 674, 693, 723, 778, 904, 933, 981, 999, 1010, 1051, 1108, 1206, 1296, 1322, 1359, 1437, 1466, 1528, 1579, 1694, 2727, 3158, 3170, 3257, 3282, 3677
Zero-point energy: 64.6 kcal/mol
Entropy at 298.15 K (vibrations below 60 cm^-1 counted as 60): 370.0 J/(mol K)
Rotational constants (GHz): 4.297, 1.046, 0.841

14
C5H6N2S
H -0.856 -3.413 -1.087
C 0.080 -0.399 0.284
C 0.110 1.693 -0.168
N -0.245 0.545 -0.679
H 0.127 -2.460 0.924
C 0.634 0.216 1.374
H 0.993 2.303 1.657
H -0.600 2.746 -2.026
S -0.051 3.263 -0.923
C -0.700 -2.349 -1.003
H -0.988 -1.718 -1.831
N 0.650 1.562 1.074
H 1.007 -0.169 2.305
C -0.160 -1.820 0.099

### CCc1ccccc1C[C@@H]1CC[C@H]1CC, C15H22

Vibrational wavenumbers, cm⁻¹: 14, 48, 70, 89, 91, 117, 144, 172, 196, 219, 228, 267, 312, 339, 362, 401, 426, 462, 488, 531, 568, 603, 626, 729, 764, 765, 775, 791, 798, 829, 845, 885, 894, 931, 941, 962, 968, 985, 988, 996, 1028, 1050, 1065, 1076, 1090, 1101, 1126, 1137, 1161, 1167, 1175, 1203, 1210, 1230, 1242, 1254, 1261, 1267, 1275, 1284, 1303, 1329, 1333, 1339, 1348, 1361, 1384, 1409, 1413, 1414, 1483, 1485, 1487, 1494, 1503, 1506, 1507, 1509, 1512, 1520, 1530, 1626, 1652, 3014, 3021, 3030, 3031, 3032, 3035, 3050, 3050, 3052, 3063, 3086, 3092, 3104, 3109, 3112, 3114, 3118, 3120, 3162, 3165, 3188, 3204
Zero-point energy: 209.3 kcal/mol
Entropy at 298.15 K (vibrations below 60 cm^-1 counted as 60): 516.8 J/(mol K)
Rotational constants (GHz): 0.779, 0.397, 0.381

37
C15H22
C -0.554 1.574 0.607
C 0.457 1.016 -2.336
H 3.519 -0.014 0.466
H 0.128 2.048 -2.375
H -2.277 -2.145 1.873
C -0.796 2.382 1.898
C 0.835 -1.082 -3.434
H -3.601 -2.135 0.710
H -2.064 1.107 3.283
H 1.337 -1.142 1.057
H -1.040 3.439 1.806
C -1.933 1.396 2.242
H -3.575 -0.966 2.029
C -2.167 -0.521 0.445
H 0.805 -1.702 -4.319
H -2.859 0.101 -0.131
C 1.914 -1.449 0.184
H 0.054 0.666 -4.413
C -1.280 0.381 1.274
C -2.951 -1.499 1.310
H 3.783 -1.555 1.288
H 0.043 2.269 2.586
H -1.559 -1.065 -0.282
H 1.813 -2.533 0.113
H 1.270 2.380 -0.172
H -1.192 1.963 -0.193
C 0.916 0.502 -1.121
C 1.348 -0.831 -1.069
H -2.889 1.742 1.845
C 0.413 0.241 -3.486
C 3.386 -1.093 0.385
H -0.549 -0.217 1.829
H 3.978 -1.433 -0.464
H 1.633 -2.632 -2.191
C 1.299 -1.602 -2.234
C 0.865 1.399 0.092
H 1.489 1.011 0.898

### NCOC(=O)[C@@H](N)C(F)(F)F, C4H7F3N2O2

Vibrational wavenumbers, cm⁻¹: 27, 55, 84, 101, 157, 190, 239, 282, 305, 324, 360, 400, 423, 481, 534, 559, 664, 729, 786, 800, 837, 907, 921, 935, 964, 1143, 1171, 1204, 1210, 1225, 1261, 1272, 1323, 1379, 1391, 1409, 1448, 1517, 1647, 1682, 1799, 3098, 3100, 3162, 3518, 3544, 3614, 3636
Zero-point energy: 82.7 kcal/mol
Entropy at 298.15 K (vibrations below 60 cm^-1 counted as 60): 442.2 J/(mol K)
Rotational constants (GHz): 1.895, 0.672, 0.585

18
C4H7F3N2O2
C 0.033 0.937 1.057
H 0.557 -1.672 -1.915
H -1.742 -1.853 -2.482
C 0.112 2.167 0.154
O 1.605 -0.683 0.244
F 1.349 2.383 -0.293
O -0.552 -0.857 -0.371
H 1.826 0.911 1.984
C -0.188 -2.013 -1.202
F -0.692 2.062 -0.906
H 0.741 1.936 2.684
H -1.018 0.831 1.325
H 0.253 -2.756 -0.544
H -2.020 -2.865 -1.217
F -0.262 3.257 0.836
N 0.854 1.038 2.236
N -1.322 -2.528 -1.862
C 0.466 -0.294 0.272